## Computed effects of one substituent (isolated molecules, 298.15 K, from a machine-learned potential, ±0.5 kcal/mol)

### Bond dissociation enthalpy

substituent: molecule | product | bond dissociation enthalpy (kcal/mol)
acetyl: CC(=O)c1cscc1C(C)(C)C | CC(=O)c1[c]scc1C(C)(C)C + [H] | 116.0
isopropyl: CC(C)c1cscc1C(C)(C)C | CC(C)c1[c]scc1C(C)(C)C + [H] | 116.6
dimethylamino: CN(C)c1cscc1C(C)(C)C | CN(C)c1[c]scc1C(C)(C)C + [H] | 117.1
methyl: Cc1cscc1C(C)(C)C | Cc1[c]scc1C(C)(C)C + [H] | 117.2
benzyl: CC(C)(C)c1cscc1Cc1ccccc1 | CC(C)(C)c1cs[c]c1Cc1ccccc1 + [H] | 117.3
H: CC(C)(C)c1ccsc1 | CC(C)(C)c1c[c]sc1 + [H] | 117.4
aminomethyl: CC(C)(C)c1cscc1CN | CC(C)(C)c1cs[c]c1CN + [H] | 117.4
vinyl: C=Cc1cscc1C(C)(C)C | C=Cc1[c]scc1C(C)(C)C + [H] | 117.4
acetamido: CC(=O)Nc1cscc1C(C)(C)C | CC(=O)Nc1[c]scc1C(C)(C)C + [H] | 117.5
mercapto: CC(C)(C)c1cscc1S | CC(C)(C)c1cs[c]c1S + [H] | 117.7
formyl: CC(C)(C)c1cscc1C=O | CC(C)(C)c1cs[c]c1C=O + [H] | 117.8
methylthio: CSc1cscc1C(C)(C)C | CSc1[c]scc1C(C)(C)C + [H] | 117.8
methoxy: COc1cscc1C(C)(C)C | COc1[c]scc1C(C)(C)C + [H] | 117.9
amino: CC(C)(C)c1cscc1N | CC(C)(C)c1cs[c]c1N + [H] | 117.9
carboxy: CC(C)(C)c1cscc1C(=O)O | CC(C)(C)c1cs[c]c1C(=O)O + [H] | 118.1
ethynyl: C#Cc1cscc1C(C)(C)C | C#Cc1[c]scc1C(C)(C)C + [H] | 118.4
bromo: CC(C)(C)c1cscc1Br | CC(C)(C)c1cs[c]c1Br + [H] | 118.8
cyano: CC(C)(C)c1cscc1C#N | CC(C)(C)c1cs[c]c1C#N + [H] | 119.0
chloro: CC(C)(C)c1cscc1Cl | CC(C)(C)c1cs[c]c1Cl + [H] | 119.1
nitro: CC(C)(C)c1cscc1[N+](=O)[O-] | CC(C)(C)c1cs[c]c1[N+](=O)[O-] + [H] | 119.6

### Proton affinity

substituent: molecule | product | proton affinity (kcal/mol)
cyano: N#CC1COC1=O | N#CC1COC1=[OH+] | 175.4
fluoro: O=C1OCC1F | [OH+]=C1OCC1F | 180.2
trifluoromethyl: O=C1OCC1C(F)(F)F | [OH+]=C1OCC1C(F)(F)F | 180.3
chloro: O=C1OCC1Cl | [OH+]=C1OCC1Cl | 182.4
formyl: O=CC1COC1=O | O=CC1COC1=[OH+] | 184.4
ethynyl: C#CC1COC1=O | C#CC1COC1=[OH+] | 186.9
H: O=C1CCO1 | [OH+]=C1CCO1 | 189.3
4-(trifluoromethyl)phenyl: O=C1OCC1c1ccc(C(F)(F)F)cc1 | [OH+]=C1OCC1c1ccc(C(F)(F)F)cc1 | 189.4
methylthio: CSC1COC1=O | CSC1COC1=[OH+] | 190.1
propynyl: CC#CC1COC1=O | CC#CC1COC1=[OH+] | 190.9
4-chlorophenyl: O=C1OCC1c1ccc(Cl)cc1 | [OH+]=C1OCC1c1ccc(Cl)cc1 | 191.7
ethyl: CCC1COC1=O | CCC1COC1=[OH+] | 193.5
phenyl: O=C1OCC1c1ccccc1 | [OH+]=C1OCC1c1ccccc1 | 194.1
isopropyl: CC(C)C1COC1=O | CC(C)C1COC1=[OH+] | 194.4
4-methylphenyl: Cc1ccc(C2COC2=O)cc1 | Cc1ccc(C2COC2=[OH+])cc1 | 195.3
tert-butyl: CC(C)(C)C1COC1=O | CC(C)(C)C1COC1=[OH+] | 195.4
aminomethyl: NCC1COC1=O | NCC1COC1=[OH+] | 196.2
methoxymethyl: COCC1COC1=O | COCC1COC1=[OH+] | 196.4
carboxymethyl: O=C(O)CC1COC1=O | O=C(O)CC1COC1=[OH+] | 200.7
2-hydroxyethyl: O=C1OCC1CCO | OCCC1COC1=[OH+] | 205.4

cyano: N#CCC(=O)CC(F)(F)F | N#CCC(=[OH+])CC(F)(F)F | 175.7
trifluoromethyl: O=C(CC(F)(F)F)CC(F)(F)F | [OH+]=C(CC(F)(F)F)CC(F)(F)F | 178.1
fluoro: O=C(CF)CC(F)(F)F | [OH+]=C(CF)CC(F)(F)F | 181.2
sulfooxy: O=C(COS(=O)(=O)O)CC(F)(F)F | O=S(=O)(O)OCC(=[OH+])CC(F)(F)F | 183.0
chloro: O=C(CCl)CC(F)(F)F | [OH+]=C(CCl)CC(F)(F)F | 183.4
H: CC(=O)CC(F)(F)F | CC(=[OH+])CC(F)(F)F | 186.9
mercapto: O=C(CS)CC(F)(F)F | [OH+]=C(CS)CC(F)(F)F | 188.9
ethynyl: C#CCC(=O)CC(F)(F)F | C#CCC(=[OH+])CC(F)(F)F | 189.1
hydroxy: O=C(CO)CC(F)(F)F | OCC(=[OH+])CC(F)(F)F | 189.2
ethyl: CCCC(=O)CC(F)(F)F | CCCC(=[OH+])CC(F)(F)F | 190.1
isopropyl: CC(C)CC(=O)CC(F)(F)F | CC(C)CC(=[OH+])CC(F)(F)F | 192.0
vinyl: C=CCC(=O)CC(F)(F)F | C=CCC(=[OH+])CC(F)(F)F | 192.2
formyl: O=CCC(=O)CC(F)(F)F | O=CCC(=[OH+])CC(F)(F)F | 192.8
methylthio: CSCC(=O)CC(F)(F)F | CSCC(=[OH+])CC(F)(F)F | 193.2
tert-butyl: CC(C)(C)CC(=O)CC(F)(F)F | CC(C)(C)CC(=[OH+])CC(F)(F)F | 193.6
methoxy: COCC(=O)CC(F)(F)F | COCC(=[OH+])CC(F)(F)F | 194.3
phenyl: O=C(Cc1ccccc1)CC(F)(F)F | [OH+]=C(Cc1ccccc1)CC(F)(F)F | 195.0
cyclopropyl: O=C(CC1CC1)CC(F)(F)F | [OH+]=C(CC1CC1)CC(F)(F)F | 195.1
benzyl: O=C(CCc1ccccc1)CC(F)(F)F | [OH+]=C(CCc1ccccc1)CC(F)(F)F | 197.4
hydroxymethyl: O=C(CCO)CC(F)(F)F | OCCC(=[OH+])CC(F)(F)F | 198.0